Calculated interaction energies (gas phase, molecules kept rigid in the shapes that they have in contact, zero with the same shapes far apart, ±0.1 kcal/mol)

C=C[SiH3] and formaldehyde (C=O), Si···O:

| distance (Å) | energy (kcal/mol) |
| --- | --- |
| 2.79 | -0.7 |
| 2.99 | -2.0 |
| 3.19 | -2.3 |
| 3.39 | -2.1 |
| 3.59 | -1.8 |
| 3.89 | -1.3 |
| 4.19 | -0.9 |
| 4.69 | -0.4 |
| 5.19 | -0.2 |
| 6.19 | 0.0 |
| 7.19 | 0.0 |
| 9.19 | 0.0 |

hydrogen sulfide (S) and hydrogen fluoride (F), S···H:

| distance (Å) | energy (kcal/mol) |
| --- | --- |
| 1.89 | -1.7 |
| 2.09 | -4.5 |
| 2.29 | -5.1 |
| 2.49 | -4.8 |
| 2.69 | -4.1 |
| 2.99 | -3.1 |
| 3.29 | -2.3 |
| 3.79 | -1.3 |
| 4.29 | -0.8 |
| 5.29 | -0.3 |
| 6.29 | -0.1 |
| 8.29 | 0.0 |

tetrahydrofuran (C1CCOC1) and fluoroform (FC(F)F), O···C:

| distance (Å) | energy (kcal/mol) |
| --- | --- |
| 2.69 | -1.8 |
| 2.89 | -4.5 |
| 3.09 | -5.1 |
| 3.29 | -4.8 |
| 3.49 | -4.2 |
| 3.79 | -3.2 |
| 4.09 | -2.4 |
| 4.59 | -1.5 |
| 5.09 | -0.9 |
| 6.09 | -0.5 |
| 7.09 | -0.3 |
| 9.09 | -0.1 |